# Bond strengths of C=CCN=CC[N+](=O)[O-], computed (isolated molecules, 298.15 K, from a machine-learned potential, ±2 kJ/mol)

| bond | radicals formed | bond dissociation enthalpy (kJ/mol) |
| --- | --- | --- |
| C-H | [CH]=CCN=CC[N+](=O)[O-] + [H] | 468.0 |
| C-H | C=[C]CN=CC[N+](=O)[O-] + [H] | 457.4 |
| C-H | C=CCN=[C]C[N+](=O)[O-] + [H] | 413.6 |
| C-C | [CH]=NCC=C + [CH2][N+](=O)[O-] | 369.6 |
| C-H | C=CCN=C[CH][N+](=O)[O-] + [H] | 369.5 |
| C-C | [CH]=C + [CH2]N=CC[N+](=O)[O-] | 368.6 |
| C-H | C=C[CH]N=CC[N+](=O)[O-] + [H] | 323.1 |
| C-N | [CH2]C=C + [N]=CC[N+](=O)[O-] | 261.5 |
| C-N | [CH2]C=NCC=C + O=[N+][O-] | 200.5 |